Calculated enthalpies of isomers of C18H31N3O2S (isolated molecules, 298.15 K, from a machine-learned potential, ±1.4 kJ/mol)

isomer,relative enthalpy (kJ/mol)
O=C(N[C@H]1C[C@H]2CCCN[C@H]2CS1)[C@@H]1CCC[C@@H]2NCC[C@@H]2CO1,16
O=C(N[C@H]1C[C@H]2CCCN[C@H]2CS1)[C@H]1CCC[C@H]2NCC[C@H]2CO1,23
O=C(N[C@H]1C[C@H]2CCCN[C@@H]2CS1)[C@H]1CCC[C@@H]2NCC[C@H]2CO1,14
O=C(N[C@H]1C[C@H]2CCCN[C@@H]2CS1)[C@@H]1CCC[C@@H]2NCC[C@@H]2CO1,0